**Calculated conformers of CC(=O)N[C@@H]1C[C@H]([N+](=O)[O-])OC1=O (isolated molecules, atoms numbered as in the SMILES, hydrogens last, ±0.4 kJ/mol)**

{"conformer": "1", "shape": "C1-C2-N4-C5 179°; C2-N4-C5-C6 -81°; C6-C7-N8-O9 96°", "delta_e_kj_per_mol": 0.00}
{"conformer": "2", "shape": "C1-C2-N4-C5 176°; C2-N4-C5-C6 -81°; C6-C7-N8-O9 96°", "delta_e_kj_per_mol": 0.15}
{"conformer": "3", "shape": "C1-C2-N4-C5 -174°; C2-N4-C5-C6 -112°; C6-C7-N8-O9 102°; hydrogen bond N4-H···O10 2.30 Å", "delta_e_kj_per_mol": 0.30}
{"conformer": "4", "shape": "C1-C2-N4-C5 -171°; C2-N4-C5-C6 -75°; C6-C7-N8-O9 102°", "delta_e_kj_per_mol": 3.98}
{"conformer": "5", "shape": "C1-C2-N4-C5 174°; C2-N4-C5-C6 65°; C6-C7-N8-O9 -135°", "delta_e_kj_per_mol": 7.92}